## Acidities (computed, isolated molecules, 298.15 K, machine-learned potential, ±1.9 kJ/mol)

### OC1COCOC1

| ion formed | atom | deprotonation enthalpy (kJ/mol) |
| --- | --- | --- |
| [O-]C1COCOC1 | O | 1535 |

### C#Cc1cccc(S)c1

| ion formed | atom | deprotonation enthalpy (kJ/mol) |
| --- | --- | --- |
| C#Cc1cccc([S-])c1 | S | 1404 |
| [C-]#Cc1cccc(S)c1 | C | 1539 |

### OCCn1ncnn1

| ion formed | atom | deprotonation enthalpy (kJ/mol) |
| --- | --- | --- |
| [O-]CCn1ncnn1 | O | 1520 |

### CC(C)CC#CCS

| ion formed | atom | deprotonation enthalpy (kJ/mol) |
| --- | --- | --- |
| CC(C)CC#CC[S-] | S | 1461 |